**Enthalpies of isomers (computed, gas phase, 298.15 K)**

**C10H9F3O2S (±1.1 kJ/mol)**

| isomer | ΔH relative to the lowest isomer listed (kJ/mol) |
| --- | --- |
| CS(=O)(=O)/C=C\c1cccc(C(F)(F)F)c1 | 18 |
| CS(=O)(=O)/C=C/c1cccc(C(F)(F)F)c1 | 0 |

**C11H18O2 (±1 kJ/mol)**

| isomer | ΔH relative to the lowest isomer listed (kJ/mol) |
| --- | --- |
| C=CCCOC(=O)/C=C\C(C)(C)C | 22 |
| C=CCCOC(=O)/C=C/C(C)(C)C | 0 |

**C12H14N2O2 (±1.1 kJ/mol)**

| isomer | ΔH relative to the lowest isomer listed (kJ/mol) |
| --- | --- |
| NC(=O)[C@H]1CC[C@H](c2ccc(N)cc2)C1=O | 0 |
| NC(=O)[C@H]1CC[C@@H](c2ccc(N)cc2)C1=O | 0 |

**C17H23N3O (±1.3 kJ/mol)**

| isomer | ΔH relative to the lowest isomer listed (kJ/mol) |
| --- | --- |
| C#Cc1ccc(N[C@H]2CCN[C@@H]3NCCC[C@@H]32)c(OC)c1 | 31 |
| C#Cc1ccc(N[C@H]2CCN[C@H]3NCCC[C@H]32)c(OC)c1 | 5 |
| C#Cc1ccc(N[C@H]2CCN[C@@H]3NCCC[C@H]32)c(OC)c1 | 3 |
| C#Cc1ccc(N[C@H]2CCN[C@H]3NCCC[C@@H]32)c(OC)c1 | 0 |

**C5H10N2OS (±0.8 kJ/mol)**

| isomer | ΔH relative to the lowest isomer listed (kJ/mol) |
| --- | --- |
| CN(C/C=N\O)[C@H]1CS1 | 2 |
| CN(C/C=N/O)[C@H]1CS1 | 0 |

**C8H15NO (±1.9 kJ/mol)**

| isomer | ΔH relative to the lowest isomer listed (kJ/mol) |
| --- | --- |
| COCC[C@H](C#N)C(C)C | 34 |
| CC(=O)[C@H]1CCCCCN1 | 2 |
| CC(=O)N[C@H]1C[C@@H]1C(C)C | 0 |